Calculated proton affinities (isolated molecules, 298.15 K, from a machine-learned potential, ±0.5 kcal/mol)

C=Cc1cc(C#N)on1:

{"ion_formed": "C=Cc1cc(C#N)o[nH+]1", "atom": "N", "proton_affinity_kcal_per_mol": 195.4}
{"ion_formed": "C=Cc1cc(C#[NH+])on1", "atom": "N", "proton_affinity_kcal_per_mol": 180.5}

C=Cc1cc(C(C)=O)no1:

{"ion_formed": "C=Cc1cc(C(C)=O)[nH+]o1", "atom": "N", "proton_affinity_kcal_per_mol": 205.2}
{"ion_formed": "C=Cc1cc(C(C)=[OH+])no1", "atom": "O", "proton_affinity_kcal_per_mol": 197.5}

C=Cc1cc(C2CC2)on1:

{"ion_formed": "C=Cc1cc(C2CC2)o[nH+]1", "atom": "N", "proton_affinity_kcal_per_mol": 215.6}